# Bond dissociation enthalpy by substituent (calculated, isolated molecules, 298.15 K, ±0.5 kcal/mol)

| substituent | molecule | product | bond dissociation enthalpy (kcal/mol) |
| --- | --- | --- | --- |
| methylthio | CSc1ccncc1C | CSc1[c]cncc1C + [H] | 108.9 |
| tert-butyl | Cc1cnccc1C(C)(C)C | Cc1cnc[c]c1C(C)(C)C + [H] | 110.6 |
| carbamoyl | Cc1cnccc1C(N)=O | Cc1cnc[c]c1C(N)=O + [H] | 111.4 |
| acetyl | CC(=O)c1ccncc1C | CC(=O)c1[c]cncc1C + [H] | 111.6 |
| isopropyl | Cc1cnccc1C(C)C | Cc1cnc[c]c1C(C)C + [H] | 111.7 |
| cyclopropyl | Cc1cnccc1C1CC1 | Cc1cnc[c]c1C1CC1 + [H] | 112.0 |
| dimethylamino | Cc1cnccc1N(C)C | Cc1cnc[c]c1N(C)C + [H] | 112.3 |
| mercapto | Cc1cnccc1S | Cc1cnc[c]c1S + [H] | 112.3 |
| ethyl | CCc1ccncc1C | CCc1[c]cncc1C + [H] | 112.4 |
| vinyl | C=Cc1ccncc1C | C=Cc1[c]cncc1C + [H] | 112.4 |
| aminomethyl | Cc1cnccc1CN | Cc1cnc[c]c1CN + [H] | 112.7 |
| hydroxymethyl | Cc1cnccc1CO | Cc1cnc[c]c1CO + [H] | 112.8 |
| H | 3-methylpyridine (Cc1cccnc1) | Cc1c[c]cnc1 + [H] | 112.8 |
| benzyl | Cc1cnccc1Cc1ccccc1 | Cc1cnc[c]c1Cc1ccccc1 + [H] | 112.8 |
| methyl | Cc1ccncc1C | Cc1[c]cncc1C + [H] | 112.9 |
| methoxy | COc1ccncc1C | COc1[c]cncc1C + [H] | 112.9 |
| phenyl | Cc1cnccc1-c1ccccc1 | Cc1cnc[c]c1-c1ccccc1 + [H] | 113.4 |
| formyl | Cc1cnccc1C=O | Cc1cnc[c]c1C=O + [H] | 113.5 |
| amino | Cc1cnccc1N | Cc1cnc[c]c1N + [H] | 113.5 |
| hydroxy | Cc1cnccc1O | Cc1cnc[c]c1O + [H] | 113.5 |
| acetamido | CC(=O)Nc1ccncc1C | CC(=O)Nc1[c]cncc1C + [H] | 113.6 |
| methylsulfonyl | Cc1cnccc1S(C)(=O)=O | Cc1cnc[c]c1S(C)(=O)=O + [H] | 113.6 |
| methoxycarbonyl | COC(=O)c1ccncc1C | COC(=O)c1[c]cncc1C + [H] | 113.7 |
| acetoxy | CC(=O)Oc1ccncc1C | CC(=O)Oc1[c]cncc1C + [H] | 113.7 |
| carboxy | Cc1cnccc1C(=O)O | Cc1cnc[c]c1C(=O)O + [H] | 113.9 |
| bromo | Cc1cnccc1Br | Cc1cnc[c]c1Br + [H] | 114.2 |
| ethynyl | C#Cc1ccncc1C | C#Cc1[c]cncc1C + [H] | 114.2 |
| trifluoromethyl | Cc1cnccc1C(F)(F)F | Cc1cnc[c]c1C(F)(F)F + [H] | 114.3 |
| chloro | Cc1cnccc1Cl | Cc1cnc[c]c1Cl + [H] | 114.7 |
| cyano | Cc1cnccc1C#N | Cc1cnc[c]c1C#N + [H] | 114.7 |
| fluoro | Cc1cnccc1F | Cc1cnc[c]c1F + [H] | 115.5 |
| nitro | Cc1cnccc1[N+](=O)[O-] | Cc1cnc[c]c1[N+](=O)[O-] + [H] | 115.7 |

| substituent | molecule | product | bond dissociation enthalpy (kcal/mol) |
| --- | --- | --- | --- |
| carboxy | C[SiH2]CC(=O)O | C[SiH]CC(=O)O + [H] | 92.1 |
| mercapto | C[SiH2]CS | C[SiH]CS + [H] | 92.8 |
| acetyl | C[SiH2]CC(C)=O | C[SiH]CC(C)=O + [H] | 92.9 |
| chloro | C[SiH2]CCl | C[SiH]CCl + [H] | 93.0 |
| vinyl | C=CC[SiH2]C | C=CC[SiH]C + [H] | 93.1 |
| methyl | CC[SiH2]C | CC[SiH]C + [H] | 93.5 |
| amino | C[SiH2]CN | C[SiH]CN + [H] | 93.6 |
| H | C[SiH2]C | C[SiH]C + [H] | 93.7 |

| substituent | molecule | product | bond dissociation enthalpy (kcal/mol) |
| --- | --- | --- | --- |
| isopropyl | CC(C)c1ccc(CN)s1 | CC(C)c1[c]cc(CN)s1 + [H] | 115.0 |
| cyclopropyl | NCc1ccc(C2CC2)s1 | NCc1c[c]c(C2CC2)s1 + [H] | 115.0 |
| ethyl | CCc1ccc(CN)s1 | CCc1[c]cc(CN)s1 + [H] | 115.0 |
| hydroxymethyl | NCc1ccc(CO)s1 | NCc1c[c]c(CO)s1 + [H] | 115.1 |
| carboxymethyl | NCc1ccc(CC(=O)O)s1 | NCc1c[c]c(CC(=O)O)s1 + [H] | 115.2 |
| H | 2-aminomethylthiophene (NCc1cccs1) | NCc1c[c]cs1 + [H] | 115.2 |
| formyl | NCc1ccc(C=O)s1 | NCc1c[c]c(C=O)s1 + [H] | 115.6 |
| methoxy | COc1ccc(CN)s1 | COc1[c]cc(CN)s1 + [H] | 115.9 |
| hydroxy | NCc1ccc(O)s1 | NCc1c[c]c(O)s1 + [H] | 116.1 |
| ethynyl | C#Cc1ccc(CN)s1 | C#Cc1[c]cc(CN)s1 + [H] | 116.3 |
| methoxycarbonyl | COC(=O)c1ccc(CN)s1 | COC(=O)c1[c]cc(CN)s1 + [H] | 116.5 |
| phenoxy | NCc1ccc(Oc2ccccc2)s1 | NCc1c[c]c(Oc2ccccc2)s1 + [H] | 116.9 |